A distorted molecule, computed forces (meV/Å, ±9) and positions (Å). Atoms in the order of the SMILES, hydrogens last

CS[C@H]1C[C@H]1/C=C/c1ccco1

Energy above the relaxed shape: 2081 meV

atom Fx Fy Fz x y z
C1 156 -2386 -1114 0.273 3.133 0.131
S2 -620 51 -258 -1.030 2.819 -1.070
C3 -18 2249 1080 -2.195 1.877 -0.109
C4 -904 -201 3113 -3.020 0.841 -0.713
C5 -4637 799 3223 -1.888 0.489 0.300
C6 3913 -1815 -2971 -0.733 -0.133 -0.091
C7 229 -3183 4223 -0.037 -1.020 0.604
C8 -5104 7879 -5690 1.178 -1.832 0.304
C9 3123 -6730 6748 1.922 -2.651 0.863
C10 2496 -761 1292 2.997 -3.021 0.001
C11 -3689 1756 243 2.914 -2.222 -1.045
O12 1650 -1930 908 1.708 -1.435 -0.950
H13 -478 1238 1225 -0.049 3.705 0.936
H14 -36 669 -237 0.646 2.153 0.500
H15 617 405 186 1.005 3.601 -0.498
H16 405 -36 -495 -2.707 2.443 0.685
H17 764 111 -253 -4.063 0.715 -0.380
H18 578 -942 -3417 -2.800 0.587 -1.654
H19 1233 120 -2055 -2.336 0.271 1.360
H20 -720 76 1064 -0.297 0.070 -1.112
H21 306 1164 -2107 -0.398 -1.390 1.673
H22 427 1086 -2364 1.730 -3.126 1.921
H23 -1308 284 -322 3.918 -3.596 0.267
H24 1618 97 -2024 3.317 -2.078 -1.967